**Geometry and vibrations (calculated, gas phase, Å, at the energy minimum)**

CC(=O)N[C@H]1O[C@H](N(C(C)=O)[C@H](C)CP(C)C)[C@](C)(Cl)S1, C13H24ClN2O3PS:

Harmonic vibrations (cm^-1): 20, 24, 36, 42, 45, 51, 63, 76, 94, 104, 124, 153, 162, 166, 191, 199, 204, 209, 220, 230, 238, 248, 256, 272, 290, 294, 310, 332, 344, 356, 369, 408, 434, 441, 466, 488, 559, 569, 596, 602, 617, 636, 648, 686, 695, 725, 729, 752, 798, 804, 826, 834, 894, 908, 915, 932, 969, 970, 995, 1001, 1019, 1048, 1060, 1061, 1068, 1076, 1098, 1124, 1137, 1144, 1168, 1188, 1213, 1229, 1258, 1279, 1294, 1316, 1331, 1334, 1361, 1376, 1400, 1403, 1412, 1415, 1417, 1424, 1455, 1468, 1470, 1474, 1474, 1478, 1479, 1483, 1489, 1495, 1495, 1496, 1512, 1514, 1523, 1706, 1769, 3021, 3024, 3029, 3047, 3055, 3055, 3062, 3069, 3093, 3109, 3111, 3117, 3128, 3128, 3129, 3130, 3142, 3147, 3147, 3151, 3153, 3170, 3179, 3639
Zero-point energy: 231.7 kcal/mol
Entropy at 298.15 K (vibrations below 60 cm^-1 counted as 60): 715.8 J/(mol K)
Rotational constants (GHz): 0.260, 0.193, 0.145

45
CC(=O)N[C@H]1O[C@H](N(C(C)=O)[C@H](C)CP(C)C)[C@](C)(Cl)S1 C13H24ClN2O3PS
C 0.329 4.784 2.177
C -0.412 3.985 1.136
O -0.316 4.192 -0.056
N -1.203 2.979 1.636
C -1.874 2.073 0.758
O -1.057 1.037 0.281
C -1.083 -0.051 1.180
N -0.280 -1.122 0.647
C 0.482 -1.787 1.580
C 1.449 -2.849 1.122
O 0.359 -1.558 2.775
C -0.166 -1.223 -0.828
C -0.333 -2.639 -1.367
C 1.071 -0.492 -1.351
P 1.049 -0.256 -3.188
C 2.109 -1.659 -3.729
C 2.300 1.083 -3.286
C -2.569 -0.362 1.452
C -2.786 -1.239 2.668
Cl -3.322 -1.175 0.029
S -3.258 1.290 1.680
H 1.266 4.277 2.404
H -0.240 4.884 3.099
H 0.555 5.764 1.770
H -1.229 2.803 2.625
H -2.218 2.621 -0.112
H -0.654 0.223 2.147
H 2.131 -3.027 1.947
H 0.906 -3.770 0.914
H 2.005 -2.573 0.233
H -1.023 -0.663 -1.189
H 0.564 -3.246 -1.269
H -0.573 -2.573 -2.428
H -1.160 -3.140 -0.867
H 1.071 0.510 -0.920
H 2.001 -0.983 -1.052
H 1.582 -2.604 -3.603
H 2.337 -1.544 -4.788
H 3.046 -1.696 -3.169
H 3.211 0.828 -2.741
H 2.553 1.269 -4.329
H 1.881 1.999 -2.871
H -2.362 -2.224 2.483
H -3.850 -1.344 2.869
H -2.289 -0.801 3.531

CC(=O)N[C@H]1O[C@H](N(C(C)=O)[C@@H](C)CP(C)C)[C@](C)(Cl)S1, C13H24ClN2O3PS:

Harmonic vibrations (cm^-1): 19, 22, 35, 40, 44, 49, 61, 67, 78, 98, 118, 138, 157, 182, 193, 199, 204, 214, 222, 229, 235, 238, 262, 265, 286, 300, 313, 320, 335, 346, 374, 417, 456, 479, 487, 502, 538, 548, 577, 597, 607, 626, 640, 685, 712, 729, 757, 783, 796, 802, 833, 838, 883, 913, 928, 937, 962, 966, 985, 1007, 1010, 1035, 1055, 1057, 1059, 1073, 1089, 1113, 1136, 1152, 1165, 1186, 1215, 1234, 1242, 1263, 1295, 1317, 1332, 1343, 1356, 1367, 1381, 1397, 1405, 1411, 1419, 1434, 1461, 1467, 1471, 1477, 1477, 1481, 1483, 1487, 1496, 1496, 1498, 1501, 1505, 1507, 1530, 1739, 1776, 3013, 3021, 3025, 3035, 3038, 3047, 3054, 3070, 3107, 3110, 3112, 3113, 3117, 3119, 3122, 3126, 3128, 3130, 3134, 3140, 3168, 3170, 3180, 3633
Zero-point energy: 231.5 kcal/mol
Entropy at 298.15 K (vibrations below 60 cm^-1 counted as 60): 719.6 J/(mol K)
Rotational constants (GHz): 0.415, 0.136, 0.128

45
CC(=O)N[C@H]1O[C@H](N(C(C)=O)[C@@H](C)CP(C)C)[C@](C)(Cl)S1 C13H24ClN2O3PS
C 6.318 -0.565 0.589
C 4.947 -1.184 0.483
O 4.581 -2.098 1.189
N 4.141 -0.618 -0.478
C 2.781 -0.983 -0.623
O 1.962 -0.039 0.057
C 0.665 0.103 -0.465
N -0.352 -0.655 0.224
C -0.312 -2.025 0.216
C -1.380 -2.778 0.974
O 0.552 -2.623 -0.400
C -1.308 0.118 1.031
C -0.619 0.793 2.211
C -2.097 1.112 0.170
P -3.680 1.631 0.972
C -4.311 2.710 -0.372
C -4.684 0.130 0.625
C 0.751 -0.044 -2.025
C 0.763 1.341 -2.661
Cl -0.659 -0.912 -2.717
S 2.297 -0.908 -2.379
H 6.277 0.251 1.310
H 6.670 -0.170 -0.362
H 7.009 -1.315 0.958
H 4.463 0.197 -0.972
H 2.636 -1.978 -0.222
H 0.407 1.143 -0.280
H -1.176 -3.834 0.836
H -2.373 -2.550 0.587
H -1.363 -2.545 2.038
H -2.015 -0.607 1.423
H -0.126 0.052 2.839
H -1.350 1.336 2.809
H 0.137 1.501 1.871
H -1.513 2.021 0.000
H -2.313 0.666 -0.805
H -4.273 2.214 -1.343
H -5.342 2.988 -0.156
H -3.721 3.625 -0.415
H -5.726 0.337 0.864
H -4.363 -0.697 1.259
H -4.613 -0.173 -0.421
H -0.192 1.838 -2.493
H 1.567 1.929 -2.218
H 0.936 1.264 -3.732